Bond strengths (computed, isolated molecules, 298.15 K, some bonds left out, from a machine-learned potential, ±0.02 eV):

**Cc1ccc(C(N)(O)Cc2ccc(N)cc2)cc1**

{"bond": "C-C", "radicals_formed": "Cc1ccc([C](N)O)cc1 + [CH2]c1ccc(N)cc1", "bond_dissociation_enthalpy_ev": 2.767}
{"bond": "C-N", "radicals_formed": "Cc1ccc([C](O)Cc2ccc(N)cc2)cc1 + amino radical ([NH2])", "bond_dissociation_enthalpy_ev": 3.390}
{"bond": "C-O", "radicals_formed": "Cc1ccc([C](N)Cc2ccc(N)cc2)cc1 + hydroxyl radical ([OH])", "bond_dissociation_enthalpy_ev": 3.731}
{"bond": "C-H", "radicals_formed": "[CH2]c1ccc(C(N)(O)Cc2ccc(N)cc2)cc1 + hydrogen atom ([H])", "bond_dissociation_enthalpy_ev": 3.922}
{"bond": "N-H", "radicals_formed": "Cc1ccc(C(N)(O)Cc2ccc([NH])cc2)cc1 + hydrogen atom ([H])", "bond_dissociation_enthalpy_ev": 3.927}
{"bond": "C-H", "radicals_formed": "Cc1ccc(C(N)(O)[CH]c2ccc(N)cc2)cc1 + hydrogen atom ([H])", "bond_dissociation_enthalpy_ev": 3.935}
{"bond": "C-C", "radicals_formed": "Cc1cc[c]cc1 + N[C](O)Cc1ccc(N)cc1", "bond_dissociation_enthalpy_ev": 4.299}
{"bond": "N-H", "radicals_formed": "Cc1ccc(C([NH])(O)Cc2ccc(N)cc2)cc1 + hydrogen atom ([H])", "bond_dissociation_enthalpy_ev": 4.473}
{"bond": "C-C", "radicals_formed": "methyl radical ([CH3]) + Nc1ccc(CC(N)(O)c2cc[c]cc2)cc1", "bond_dissociation_enthalpy_ev": 4.474}
{"bond": "C-N", "radicals_formed": "Cc1ccc(C(N)(O)Cc2cc[c]cc2)cc1 + amino radical ([NH2])", "bond_dissociation_enthalpy_ev": 4.527}
{"bond": "O-H", "radicals_formed": "Cc1ccc(C(N)([O])Cc2ccc(N)cc2)cc1 + hydrogen atom ([H])", "bond_dissociation_enthalpy_ev": 4.588}
{"bond": "C-C", "radicals_formed": "[CH2]C(N)(O)c1ccc(C)cc1 + Nc1cc[c]cc1", "bond_dissociation_enthalpy_ev": 4.627}
{"bond": "C-H", "radicals_formed": "Cc1ccc(C(N)(O)Cc2[c]cc(N)cc2)cc1 + hydrogen atom ([H])", "bond_dissociation_enthalpy_ev": 4.864}
{"bond": "C-H", "radicals_formed": "Cc1[c]cc(C(N)(O)Cc2ccc(N)cc2)cc1 + hydrogen atom ([H])", "bond_dissociation_enthalpy_ev": 4.869}
{"bond": "C-H", "radicals_formed": "Cc1c[c]c(C(N)(O)Cc2ccc(N)cc2)cc1 + hydrogen atom ([H])", "bond_dissociation_enthalpy_ev": 4.892}
{"bond": "C-H", "radicals_formed": "Cc1ccc(C(N)(O)Cc2c[c]c(N)cc2)cc1 + hydrogen atom ([H])", "bond_dissociation_enthalpy_ev": 4.904}

**C=CCNC(=O)C(C#N)C[N+](=O)[O-]**

{"bond": "C-C", "radicals_formed": "C=CCNC(=O)[CH]C#N + [CH2][N+](=O)[O-]", "bond_dissociation_enthalpy_ev": 3.419}
{"bond": "C-H", "radicals_formed": "C=C[CH]NC(=O)C(C#N)C[N+](=O)[O-] + hydrogen atom ([H])", "bond_dissociation_enthalpy_ev": 3.502}
{"bond": "C-C", "radicals_formed": "C=CCN[C]=O + N#C[CH]C[N+](=O)[O-]", "bond_dissociation_enthalpy_ev": 3.521}
{"bond": "C-N", "radicals_formed": "allyl radical ([CH2]C=C) + N#CC(C[N+](=O)[O-])C([NH])=O", "bond_dissociation_enthalpy_ev": 3.709}
{"bond": "C-H", "radicals_formed": "C=CCNC(=O)[C](C#N)C[N+](=O)[O-] + hydrogen atom ([H])", "bond_dissociation_enthalpy_ev": 3.887}
{"bond": "C-C", "radicals_formed": "vinyl radical ([CH]=C) + [CH2]NC(=O)C(C#N)C[N+](=O)[O-]", "bond_dissociation_enthalpy_ev": 4.112}
{"bond": "C-H", "radicals_formed": "C=CCNC(=O)C(C#N)[CH][N+](=O)[O-] + hydrogen atom ([H])", "bond_dissociation_enthalpy_ev": 4.380}
{"bond": "C-N", "radicals_formed": "C=CC[NH] + N#CC([C]=O)C[N+](=O)[O-]", "bond_dissociation_enthalpy_ev": 4.509}
{"bond": "C-H", "radicals_formed": "C=[C]CNC(=O)C(C#N)C[N+](=O)[O-] + hydrogen atom ([H])", "bond_dissociation_enthalpy_ev": 4.776}
{"bond": "N-H", "radicals_formed": "C=CC[N]C(=O)C(C#N)C[N+](=O)[O-] + hydrogen atom ([H])", "bond_dissociation_enthalpy_ev": 4.782}
{"bond": "C-H", "radicals_formed": "[CH]=CCNC(=O)C(C#N)C[N+](=O)[O-] + hydrogen atom ([H])", "bond_dissociation_enthalpy_ev": 4.859}
{"bond": "C-C", "radicals_formed": "C=CCNC(=O)[CH]C[N+](=O)[O-] + [C]#N", "bond_dissociation_enthalpy_ev": 4.885}

**C#CCNC(=O)CC(F)F**

{"bond": "C-H", "radicals_formed": "C#C[CH]NC(=O)CC(F)F + hydrogen atom ([H])", "bond_dissociation_enthalpy_ev": 3.592}
{"bond": "C-N", "radicals_formed": "C#C[CH2] + [NH]C(=O)CC(F)F", "bond_dissociation_enthalpy_ev": 3.632}
{"bond": "C-C", "radicals_formed": "C#CCN[C]=O + [CH2]C(F)F", "bond_dissociation_enthalpy_ev": 3.888}
{"bond": "C-C", "radicals_formed": "C#CCNC([CH2])=O + F[CH]F", "bond_dissociation_enthalpy_ev": 3.973}
{"bond": "C-H", "radicals_formed": "C#CCNC(=O)[CH]C(F)F + hydrogen atom ([H])", "bond_dissociation_enthalpy_ev": 4.272}
{"bond": "C-N", "radicals_formed": "C#CC[NH] + O=[C]CC(F)F", "bond_dissociation_enthalpy_ev": 4.282}
{"bond": "C-H", "radicals_formed": "C#CCNC(=O)C[C](F)F + hydrogen atom ([H])", "bond_dissociation_enthalpy_ev": 4.449}
{"bond": "N-H", "radicals_formed": "C#CC[N]C(=O)CC(F)F + hydrogen atom ([H])", "bond_dissociation_enthalpy_ev": 4.750}
{"bond": "C-C", "radicals_formed": "[C]#C + [CH2]NC(=O)CC(F)F", "bond_dissociation_enthalpy_ev": 5.050}
{"bond": "C-F", "radicals_formed": "C#CCNC(=O)C[CH]F + fluorine atom ([F])", "bond_dissociation_enthalpy_ev": 5.242}
{"bond": "C-H", "radicals_formed": "[C]#CCNC(=O)CC(F)F + hydrogen atom ([H])", "bond_dissociation_enthalpy_ev": 5.806}